Relaxed molecules: computed positions (Å); atoms in the order of the SMILES, hydrogens last

atom x y z
N1 1.908 -2.367 -1.320
C2 0.992 -1.733 -1.629
C3 -0.180 -0.942 -2.006
C4 -1.460 -1.627 -1.525
O5 -2.487 -1.023 -1.371
C6 -0.085 0.523 -1.542
C7 0.091 0.666 -0.054
C8 1.361 0.602 0.518
C9 1.535 0.710 1.892
C10 0.420 0.888 2.700
Cl11 0.624 1.029 4.412
C12 -0.855 0.962 2.156
C13 -1.012 0.849 0.781
H14 -0.239 -0.962 -3.100
H15 -1.396 -2.715 -1.358
H16 0.749 0.990 -2.065
H17 -1.001 1.016 -1.862
H18 2.229 0.464 -0.113
H19 2.518 0.661 2.333
H20 -1.708 1.105 2.802
H21 -2.003 0.900 0.351

Bonds of each atom but hydrogen, with their lengths:
N1: C2 1.156
C2: N1 1.156, C3 1.463
C3: C2 1.463, C4 1.529, C6 1.540, H14 1.096
C4: C3 1.529, O5 1.201, H15 1.103
O5: C4 1.201
C6: C3 1.540, C7 1.505, H16 1.090, H17 1.088
C7: C6 1.505, C8 1.394, C13 1.395
C8: C7 1.394, C9 1.389, H18 1.082
C9: C8 1.389, C10 1.388, H19 1.079
C10: C9 1.388, Cl11 1.730, C12 1.388
Cl11: C10 1.730
C12: C10 1.388, C13 1.389, H20 1.080
C13: C7 1.395, C12 1.389, H21 1.081

Double bond: C4=O5
Triple bond: N1#C2
Aromatic bonds: C7:C8, C7:C13, C8:C9, C9:C10, C10:C12, C12:C13

SMILES: N#C[C@@H](C=O)Cc1ccc(Cl)cc1

---

atom x y z
C1 2.070 2.872 0.563
C2 1.049 1.814 0.895
O3 0.538 1.737 1.990
C4 0.688 0.850 -0.217
C5 -0.345 -0.166 0.203
C6 0.035 -1.270 1.214
C7 -0.835 -2.257 0.402
C8 -0.715 -1.288 -0.791
C9 -1.908 -1.078 -1.671
F10 -3.011 -0.774 -0.975
F11 -1.701 -0.070 -2.534
F12 -2.192 -2.168 -2.397
H13 2.261 3.486 1.437
H14 2.995 2.407 0.225
H15 1.705 3.494 -0.255
H16 1.607 0.354 -0.546
H17 0.340 1.433 -1.074
H18 -1.251 0.336 0.543
H19 -0.218 -1.096 2.254
H20 1.094 -1.518 1.137
H21 -0.474 -3.271 0.259
H22 -1.856 -2.284 0.777
H23 0.125 -1.543 -1.436

Bonds of each atom but hydrogen, with their lengths:
C1: C2 1.507, H13 1.085, H14 1.089, H15 1.091
C2: C1 1.507, O3 1.211, C4 1.515
O3: C2 1.211
C4: C2 1.515, C5 1.509, H16 1.095, H17 1.093
C5: C4 1.509, C6 1.544, C8 1.544, H18 1.090
C6: C5 1.544, C7 1.546, H19 1.084, H20 1.090
C7: C6 1.546, C8 1.542, H21 1.086, H22 1.088
C8: C5 1.544, C7 1.542, C9 1.497, H23 1.089
C9: C8 1.497, F10 1.339, F11 1.343, F12 1.340
F10: C9 1.339
F11: C9 1.343
F12: C9 1.340

Double bond: C2=O3

SMILES: CC(=O)C[C@@H]1CC[C@H]1C(F)(F)F

---

atom x y z
N1 2.477 -3.726 2.324
C2 2.746 -2.765 1.741
C3 3.112 -1.562 0.983
O4 2.158 -1.281 -0.034
C5 1.011 -0.703 0.420
O6 0.843 -0.428 1.575
C7 0.040 -0.485 -0.704
C8 -1.172 0.302 -0.271
C9 -1.010 1.798 0.077
C10 -2.377 2.051 -0.596
C11 -2.198 0.715 -1.350
H12 3.203 -0.724 1.670
H13 4.053 -1.734 0.471
H14 -0.238 -1.470 -1.087
H15 0.568 0.020 -1.515
H16 -1.676 -0.209 0.550
H17 -0.200 2.241 -0.507
H18 -0.884 2.062 1.123
H19 -2.496 2.956 -1.186
H20 -3.188 1.988 0.127
H21 -3.069 0.082 -1.497
H22 -1.704 0.872 -2.311

Bonds of each atom but hydrogen, with their lengths:
N1: C2 1.156
C2: N1 1.156, C3 1.468
C3: C2 1.468, O4 1.422, H12 1.087, H13 1.085
O4: C3 1.422, C5 1.362
C5: O4 1.362, O6 1.199, C7 1.501
O6: C5 1.199
C7: C5 1.501, C8 1.509, H14 1.093, H15 1.092
C8: C7 1.509, C9 1.544, C11 1.545, H16 1.090
C9: C8 1.544, C10 1.545, H17 1.092, H18 1.086
C10: C9 1.545, C11 1.544, H19 1.087, H20 1.088
C11: C8 1.545, C10 1.544, H21 1.087, H22 1.092

Double bond: C5=O6
Triple bond: N1#C2

SMILES: N#CCOC(=O)CC1CCC1

---

atom x y z
O1 3.260 0.492 0.929
C2 2.233 -0.122 1.034
C3 0.873 0.546 0.855
C4 0.600 0.661 -0.608
C5 -0.418 0.057 -1.203
O6 -0.574 0.201 -2.568
C7 -1.618 -0.466 -3.108
F8 -2.782 -0.066 -2.600
F9 -1.615 -0.237 -4.402
F10 -1.530 -1.779 -2.899
O11 -0.153 -0.257 1.449
C12 -0.333 -0.061 2.767
F13 -0.764 1.171 3.040
F14 -1.231 -0.925 3.192
F15 0.798 -0.238 3.459
H16 2.199 -1.209 1.219
H17 0.905 1.532 1.320
H18 1.306 1.244 -1.182
H19 -1.155 -0.544 -0.693

Bonds of each atom but hydrogen, with their lengths:
O1: C2 1.201
C2: O1 1.201, C3 1.526, H16 1.103
C3: C2 1.526, C4 1.493, O11 1.432, H17 1.091
C4: C3 1.493, C5 1.325, H18 1.081
C5: C4 1.325, O6 1.381, H19 1.079
O6: C5 1.381, C7 1.351
C7: O6 1.351, F8 1.332, F9 1.314, F10 1.332
F8: C7 1.332
F9: C7 1.314
F10: C7 1.332
O11: C3 1.432, C12 1.345
C12: O11 1.345, F13 1.333, F14 1.317, F15 1.338
F13: C12 1.333
F14: C12 1.317
F15: C12 1.338

Double bonds: O1=C2, C4=C5

SMILES: O=C[C@@H](/C=C/OC(F)(F)F)OC(F)(F)F

---

atom x y z
N1 -5.336 0.551 -2.817
C2 -4.597 0.369 -1.948
C3 -3.633 0.145 -0.872
C4 -2.203 0.265 -1.389
C5 -1.220 0.041 -0.269
O6 -1.498 -0.167 0.874
O7 0.043 0.127 -0.771
N8 1.026 -0.133 0.218
C9 2.177 0.152 -0.242
C10 3.376 -0.057 0.624
C11 3.062 -0.679 1.978
O12 2.244 0.144 2.780
H13 -3.811 0.867 -0.078
H14 -3.800 -0.842 -0.446
H15 -2.024 1.250 -1.819
H16 -2.008 -0.461 -2.178
H17 2.291 0.554 -1.246
H18 3.864 0.910 0.766
H19 4.085 -0.689 0.082
H20 3.993 -0.814 2.525
H21 2.608 -1.663 1.836
H22 1.364 0.127 2.390

Bonds of each atom but hydrogen, with their lengths:
N1: C2 1.155
C2: N1 1.155, C3 1.462
C3: C2 1.462, C4 1.525, H13 1.088, H14 1.088
C4: C3 1.525, C5 1.507, H15 1.090, H16 1.090
C5: C4 1.507, O6 1.195, O7 1.362
O6: C5 1.195
O7: C5 1.362, N8 1.418
N8: O7 1.418, C9 1.272
C9: N8 1.272, C10 1.494, H17 1.087
C10: C9 1.494, C11 1.523, H18 1.092, H19 1.094
C11: C10 1.523, O12 1.411, H20 1.088, H21 1.093
O12: C11 1.411, H22 0.963

Double bonds: C5=O6, N8=C9
Triple bond: N1#C2

SMILES: N#CCCC(=O)O/N=C/CCO

---

atom x y z
C1 -0.706 -3.237 0.646
C2 0.592 -3.203 0.942
C3 1.505 -2.083 0.583
O4 0.825 -1.097 -0.137
C5 1.607 -0.204 -0.820
C6 1.122 0.921 -1.358
C7 -0.231 1.472 -1.314
C8 -0.458 2.697 -1.958
C9 -1.710 3.293 -1.955
C10 -2.774 2.676 -1.304
C11 -2.567 1.461 -0.661
C12 -1.314 0.862 -0.663
S13 2.298 -1.420 2.129
C14 0.896 -0.437 2.658
O15 3.350 -0.475 1.682
H16 -1.314 -4.079 0.940
H17 -1.177 -2.438 0.093
H18 1.055 -4.015 1.487
H19 2.378 -2.442 0.026
H20 2.653 -0.466 -0.895
H21 1.856 1.509 -1.891
H22 0.366 3.183 -2.462
H23 -1.856 4.238 -2.458
H24 -3.752 3.137 -1.298
H25 -3.388 0.973 -0.152
H26 -1.170 -0.081 -0.160
H27 0.038 -1.090 2.814
H28 1.191 0.034 3.592
H29 0.687 0.313 1.898

Bonds of each atom but hydrogen, with their lengths:
C1: C2 1.332, H16 1.079, H17 1.080
C2: C1 1.332, C3 1.489, H18 1.082
C3: C2 1.489, O4 1.397, S13 1.860, H19 1.096
O4: C3 1.397, C5 1.369
C5: O4 1.369, C6 1.338, H20 1.081
C6: C5 1.338, C7 1.462, H21 1.081
C7: C6 1.462, C8 1.402, C12 1.403
C8: C7 1.402, C9 1.387, H22 1.081
C9: C8 1.387, C10 1.392, H23 1.080
C10: C9 1.392, C11 1.390, H24 1.081
C11: C10 1.390, C12 1.389, H25 1.082
C12: C7 1.403, C11 1.389, H26 1.078
S13: C3 1.860, C14 1.792, O15 1.483
C14: S13 1.792, H27 1.089, H28 1.087, H29 1.088
O15: S13 1.483

Double bonds: C1=C2, C5=C6, S13=O15
Aromatic bonds: C7:C8, C7:C12, C8:C9, C9:C10, C10:C11, C11:C12

SMILES: C=C[C@@H](O/C=C\c1ccccc1)[S@](C)=O